Isomers of C7H11NO4, computed (gas phase, 298.15 K, ±2 kJ/mol)

| isomer | enthalpy above the lowest of these (kJ/mol) |
| --- | --- |
| CO/C(CC(=O)O)=N/CC(C)=O | 0 |
| CC(C)/C=N/OC(=O)CC(=O)O | 69 |
| CO/C(C[C@@H]1CO1)=N/CC(=O)O | 118 |
| COCC(=O)O/N=C\CC(C)=O | 204 |